Distorted molecules, calculated positions (Å) and forces (eV/Å, ±0.009). Atoms in the order of the SMILES, hydrogens last

# CO[C@@](O)(CCl)Cc1ccccc1

Energy above the relaxed shape: 2.253 eV

atom  x (Å)   y (Å)   z (Å)   Fx (eV/Å)  Fy (eV/Å)  Fz (eV/Å)
C1    0.349   -2.897  0.053   5.712      -4.191     -0.040
O2    0.728   -1.539  0.174   0.181      -3.087     -0.826
C3    -0.067  -1.018  1.115   -0.076     6.972      -1.826
O4    -1.369  -0.953  0.679   -2.643     -0.242     -0.717
C5    -0.086  -1.536  2.452   -3.429     -2.550     3.371
Cl6   1.458   -1.654  3.196   1.244      -0.123     0.416
C7    0.473   0.498   1.152   -1.526     0.726      0.482
C8    0.202   1.247   -0.170  0.774      -0.725     1.554
C9    -0.951  2.037   -0.301  1.270      -0.090     -4.156
C10   -1.216  2.623   -1.604  2.479      -1.691     3.033
C11   -0.284  2.516   -2.620  -1.439     0.432      -1.074
C12   0.767   1.699   -2.493  4.480      -2.232     2.426
C13   1.129   1.110   -1.197  -1.904     0.605      -2.498
H14   0.976   -3.393  -0.826  -1.451     1.385      1.533
H15   0.804   -3.576  0.984   -1.072     1.876      -1.957
H16   -0.641  -3.221  -0.032  -1.732     0.614      -0.276
H17   -1.567  -0.398  -0.131  1.225      -0.818     1.473
H18   -0.570  -2.600  2.462   0.847      1.860      0.032
H19   -0.765  -0.900  3.153   1.198      -0.987     -1.567
H20   1.534   0.444   1.353   0.170      0.228      0.165
H21   -0.085  1.078   1.968   0.949      -0.973     -0.853
H22   -1.663  2.058   0.448   -1.203     0.291      1.425
H23   -2.047  3.191   -1.694  -2.489     1.683      -0.473
H24   -0.421  2.960   -3.594  -0.394     0.275      0.060
H25   1.567   1.521   -3.243  -1.084     0.421      0.105
H26   1.960   0.412   -1.143  -0.090     0.342      0.191

# CS/C=C\C=C\[N+](=O)[O-]

Energy above the relaxed shape: 1.825 eV

atom  x (Å)   y (Å)   z (Å)   Fx (eV/Å)  Fy (eV/Å)  Fz (eV/Å)
C1    -0.789  -0.328  -3.450  -0.008     -0.017     0.009
S2    0.188   0.096   -1.996  -0.024     -0.027     0.028
C3    -0.657  -0.835  -0.796  0.027      0.041      -0.108
C4    -0.492  -0.711  0.535   0.066      0.053      0.141
C5    0.374   0.264   1.149   -0.004     0.038      -0.277
C6    0.582   0.314   2.468   0.413      0.307      1.367
N7    1.451   1.319   3.043   0.807      0.440      3.433
O8    1.620   1.266   4.628   -0.746     0.105      -6.217
O9    1.994   2.132   2.307   -0.547     -0.977     1.677
H10   -0.811  -1.406  -3.590  0.006      0.013      -0.005
H11   -1.797  0.068   -3.370  0.002      0.001      0.007
H12   -0.290  0.130   -4.299  0.006      0.004      -0.012
H13   -1.335  -1.585  -1.184  -0.009     0.000      0.006
H14   -1.038  -1.386  1.181   0.006      0.002      0.011
H15   0.879   0.994   0.529   -0.016     -0.010     -0.062
H16   0.160   -0.341  3.212   0.022      0.027      0.003

# CC(=O)Nc1ccc(CF)s1

Energy above the relaxed shape: 0.562 eV

atom  x (Å)   y (Å)   z (Å)   Fx (eV/Å)  Fy (eV/Å)  Fz (eV/Å)
C1    -1.605  -1.138  3.300   0.398      0.090      1.566
C2    -1.279  -0.818  1.931   -5.384     -2.350     -6.256
O3    -2.116  -1.186  0.954   3.047      1.339      3.663
N4    -0.182  -0.203  1.576   1.796      0.903      0.831
C5    0.274   0.129   0.300   -0.253     -0.109     -0.260
C6    1.452   0.762   0.023   0.048      0.027      0.051
C7    1.634   0.972   -1.373  0.014      -0.002     0.079
C8    0.594   0.494   -2.111  -0.053     -0.032     0.066
C9    0.437   0.537   -3.596  -0.021     -0.003     -0.006
F10   1.534   1.163   -4.159  0.019      0.002      0.007
S11   -0.632  -0.222  -1.128  -0.097     -0.069     0.105
H12   -1.091  -2.057  3.579   -0.001     -0.021     0.112
H13   -2.671  -1.280  3.445   0.063      0.064      -0.253
H14   -1.250  -0.334  3.942   -0.031     -0.084     0.348
H15   0.408   0.060   2.343   0.415      0.226      -0.069
H16   2.155   1.065   0.784   0.014      0.007      -0.005
H17   2.493   1.453   -1.811  0.020      0.007      0.007
H18   0.375   -0.465  -4.022  0.004      0.009      0.011
H19   -0.450  1.100   -3.888  0.000      -0.005     0.004